## Computed enthalpies of homolysis (gas phase, 298.15 K, some bonds left out, ±0.5 kcal/mol)

### CC(C)(C)C(C)(N)O

bond: radicals formed; enthalpy of homolysis (kcal/mol)
C-C: methyl radical ([CH3]) + C[C](C)C(C)(N)O; 85.6
C-C: tert-butyl radical (C[C](C)C) + C[C](N)O; 80.4
C-C: CC(C)(C)[C](N)O + methyl radical ([CH3]); 84.3
C-N: C[C](O)C(C)(C)C + amino radical ([NH2]); 86.9
C-O: C[C](N)C(C)(C)C + hydroxyl radical ([OH]); 94.0
C-H: [CH2]C(C)(C)C(C)(N)O + hydrogen atom ([H]); 100.9
C-H: [CH2]C(N)(O)C(C)(C)C + hydrogen atom ([H]); 101.6
N-H: CC(C)(C)C(C)([NH])O + hydrogen atom ([H]); 101.2
O-H: CC(C)(C)C(C)(N)[O] + hydrogen atom ([H]); 103.9

### CC(C)(C)C(N)(O)CCF

C-C: methyl radical ([CH3]) + C[C](C)C(N)(O)CCF; 85.8
C-C: tert-butyl radical (C[C](C)C) + N[C](O)CCF; 79.7
C-N: CC(C)(C)[C](O)CCF + amino radical ([NH2]); 85.3
C-O: CC(C)(C)[C](N)CCF + hydroxyl radical ([OH]); 93.1
C-C: CC(C)(C)[C](N)O + [CH2]CF; 84.7
C-C: [CH2]C(N)(O)C(C)(C)C + [CH2]F; 91.8
C-F: [CH2]CC(N)(O)C(C)(C)C + fluorine atom ([F]); 113.1
C-H: [CH2]C(C)(C)C(N)(O)CCF + hydrogen atom ([H]); 101.6
N-H: CC(C)(C)C([NH])(O)CCF + hydrogen atom ([H]); 100.9
O-H: CC(C)(C)C(N)([O])CCF + hydrogen atom ([H]); 107.1
C-H: CC(C)(C)C(N)(O)[CH]CF + hydrogen atom ([H]); 99.9
C-H: CC(C)(C)C(N)(O)C[CH]F + hydrogen atom ([H]); 99.1

### CC(C)(C)CC(N)(O)C(N)=O

C-C: methyl radical ([CH3]) + C[C](C)CC(N)(O)C(N)=O; 83.3
C-C: tert-butyl radical (C[C](C)C) + [CH2]C(N)(O)C(N)=O; 84.6
C-C: [CH2]C(C)(C)C + N[C](O)C(N)=O; 73.4
C-N: CC(C)(C)C[C](O)C(N)=O + amino radical ([NH2]); 75.5
C-O: CC(C)(C)C[C](N)C(N)=O + hydroxyl radical ([OH]); 85.2
C-C: CC(C)(C)C[C](N)O + N[C]=O; 84.7
C-N: CC(C)(C)CC(N)(O)[C]=O + amino radical ([NH2]); 103.6
C-H: [CH2]C(C)(C)CC(N)(O)C(N)=O + hydrogen atom ([H]); 102.2
C-H: CC(C)(C)[CH]C(N)(O)C(N)=O + hydrogen atom ([H]); 98.9
N-H: CC(C)(C)CC([NH])(O)C(N)=O + hydrogen atom ([H]); 102.2
N-H: CC(C)(C)CC(N)(O)C([NH])=O + hydrogen atom ([H]); 115.0